**Electron affinities of radicals, computed (gas phase, 298.15 K, ±0.4 kcal/mol)**

radical	anion	electron affinity (kcal/mol)
C#CC=C[S]	C#CC=C[S-]	57.4
[C]#CC=CS	[C-]#CC=CS	72.3
[C]#CC=COS(=O)(=O)O	[C-]#CC=COS(=O)(=O)O	98.9
C#CC=COS([O])(=O)=O	C#CC=COS(=O)(=O)[O-]	122.5